Reaction enthalpies from bond strengths, calculated (gas phase, 298.15 K, bond dissociation enthalpies in kJ/mol, from a machine-learned potential, ±2 kJ/mol)

C=NOC(=O)CN + water (O) → glycine (NCC(=O)O) + C=NO
Broken: C-O in C=NOC(=O)CN 298.9, O-H in water (O) 496.4
Formed: C-O in glycine (NCC(=O)O) 455.2, O-H in C=NO 350.8
ΔH = 795.3 - 806.0 = -10.7 kJ/mol

C=NOC(=O)CS(C)=O + chlorine (ClCl) → hydrogen chloride (Cl) + C=NOC(=O)CS(=O)CCl
Broken: H-C in C=NOC(=O)CS(C)=O 425.9, Cl-Cl in chlorine (ClCl) 242.0
Formed: H-Cl in hydrogen chloride (Cl) 431.1, C-Cl in C=NOC(=O)CS(=O)CCl 342.8
ΔH = 667.9 - 773.9 = -106.0 kJ/mol

CC(=O)ON=CCF + hydrogen fluoride (F) → CC(=O)ON=CF + fluoromethane (CF)
Broken: C-C in CC(=O)ON=CCF 403.7, F-H in hydrogen fluoride (F) 570.3
Formed: C-F in CC(=O)ON=CF 497.8, C-H in fluoromethane (CF) 422.7
ΔH = 974.0 - 920.5 = 53.5 kJ/mol